Proton affinities (calculated, gas phase, 298.15 K, ±2 kJ/mol):

COc1ccc(CC(=O)ON=CN)cc1:

ion formed,atom,proton affinity (kJ/mol)
COc1ccc(CC(=O)O[NH+]=CN)cc1,N,939.4
COc1ccc(CC(=[OH+])ON=CN)cc1,O,907.8
COc1ccc(CC(=O)[OH+]N=CN)cc1,O,807.4
C[OH+]c1ccc(CC(=O)ON=CN)cc1,O,798.9

CP(C)C=NOC(=O)CC(C)(C)C:

ion formed,atom,proton affinity (kJ/mol)
C[PH+](C)C=NOC(=O)CC(C)(C)C,P,925.0
CP(C)C=[NH+]OC(=O)CC(C)(C)C,N,910.0
CP(C)C=NOC(=[OH+])CC(C)(C)C,O,895.6